Reaction enthalpies from bond strengths (calculated, gas phase, 298.15 K, bond dissociation enthalpies in kJ/mol, ±2 kJ/mol)

COC(=O)c1ccc(N(C)C)s1 + Cl -> COC(=O)Cl + CN(C)c1cccs1: ΔH 58.2 kJ/mol
  broken: C-C in COC(=O)c1ccc(N(C)C)s1 478.6, Cl-H in Cl 431.1
  formed: C-Cl in COC(=O)Cl 359.7, C-H in CN(C)c1cccs1 491.8

CN1CC2CCCC2C1 + [H][H] -> C1CC2CNCC2C1 + C: ΔH -61.7 kJ/mol
  broken: N-C in CN1CC2CCCC2C1 333.7, H-H in [H][H] 435.4
  formed: N-H in C1CC2CNCC2C1 392.8, C-H in C 438.0

O=C(C=CCBr)CCO + C -> CCC(=O)C=CCBr + CO: ΔH 31.4 kJ/mol
  broken: C-C in O=C(C=CCBr)CCO 347.7, C-H in C 438.0
  formed: C-C in CCC(=O)C=CCBr 352.7, C-H in CO 401.6